## Electron affinities of radicals (calculated, gas phase, 298.15 K, from a machine-learned potential, ±2 kJ/mol)

{"radical": "[O]C(=O)CC1=CC(=O)OC1=O", "anion": "O=C([O-])CC1=CC(=O)OC1=O", "electron_affinity_kj_per_mol": 412}
{"radical": "O=C(O)[CH]C1=CC(=O)OC1=O", "anion": "O=C(O)[CH-]C1=CC(=O)OC1=O", "electron_affinity_kj_per_mol": 324}
{"radical": "[O]C(=O)C1=CC(=O)OC1=O", "anion": "O=C1C=C(C(=O)[O-])C(=O)O1", "electron_affinity_kj_per_mol": 432}